## Computed bonds broken and formed (gas phase, 298.15 K, bond dissociation enthalpies in kJ/mol, ±2 kJ/mol)

CN(C)CPC(F)(F)F + CCl (chloromethane) → C (methane) + CN(CCl)CPC(F)(F)F: ΔH -40 kJ/mol
  broken: H-C in CN(C)CPC(F)(F)F 383, C-Cl in CCl (chloromethane) 350
  formed: H-C in C (methane) 438, C-Cl in CN(CCl)CPC(F)(F)F 335

CC(=O)OCNC(=O)NCCl + C (methane) → CNC(=O)NCOC(C)=O + CCl (chloromethane): ΔH 26 kJ/mol
  broken: N-C in CC(=O)OCNC(=O)NCCl 384, C-H in C (methane) 438
  formed: N-C in CNC(=O)NCOC(C)=O 381, C-H in CCl (chloromethane) 415